**Conformers (computed, isolated molecules, atoms numbered as in the SMILES, hydrogens last, from a machine-learned potential, ±0.4 kJ/mol)**

N#Cc1nccc(C(=O)O[C@@H]2C[C@@H](F)C[C@@H](B(O)O)C2)n1

conformer: shape, relative energy (kJ/mol)
1: C6-C7-C8-O9 1°; C7-C8-O10-C11 -178°; C8-O10-C11-C12 -158°; C15-C16-B17-O18 22°; C16-B17-O18-H31 6°; O10 on C11 equatorial; F14 on C13 axial; B17 on C16 axial, 0.00
2: C6-C7-C8-O9 5°; C7-C8-O10-C11 -178°; C8-O10-C11-C12 -156°; C15-C16-B17-O18 168°; C16-B17-O18-H31 178°; O10 on C11 axial; F14 on C13 equatorial; B17 on C16 equatorial, 13.43
3: C6-C7-C8-O9 -4°; C7-C8-O10-C11 -180°; C8-O10-C11-C12 -83°; C15-C16-B17-O18 16°; C16-B17-O18-H31 -2°; O10 on C11 axial; F14 on C13 equatorial; B17 on C16 equatorial, 14.95
4: C6-C7-C8-O9 -170°; C7-C8-O10-C11 -179°; C8-O10-C11-C12 -81°; C15-C16-B17-O18 -52°; C16-B17-O18-H31 179°; O10 on C11 equatorial; F14 on C13 axial; B17 on C16 axial, 18.32
5: C6-C7-C8-O9 -177°; C7-C8-O10-C11 179°; C8-O10-C11-C12 -82°; C15-C16-B17-O18 157°; C16-B17-O18-H31 -3°; O10 on C11 axial; F14 on C13 equatorial; B17 on C16 equatorial, 27.14

N#Cc1nccc(C(=O)O[C@@H]2C[C@@H](F)C[C@H](B(O)O)C2)n1

1: C6-C7-C8-O9 -2°; C7-C8-O10-C11 179°; C8-O10-C11-C12 -84°; C15-C16-B17-O18 -178°; C16-B17-O18-H31 179°; O10 on C11 axial; F14 on C13 equatorial; B17 on C16 axial, 0.00
2: C6-C7-C8-O9 1°; C7-C8-O10-C11 180°; C8-O10-C11-C12 -158°; C15-C16-B17-O18 129°; C16-B17-O18-H31 -2°; O10 on C11 equatorial; F14 on C13 axial; B17 on C16 equatorial, 5.31
3: C6-C7-C8-O9 -2°; C7-C8-O10-C11 -179°; C8-O10-C11-C12 -83°; C15-C16-B17-O18 -162°; C16-B17-O18-H31 -178°; O10 on C11 equatorial; F14 on C13 axial; B17 on C16 equatorial, 15.97
4: C6-C7-C8-O9 4°; C7-C8-O10-C11 -179°; C8-O10-C11-C12 -158°; C15-C16-B17-O18 -115°; C16-B17-O18-H31 -1°; O10 on C11 equatorial; F14 on C13 axial; B17 on C16 equatorial, 16.57
5: C6-C7-C8-O9 1°; C7-C8-O10-C11 180°; C8-O10-C11-C12 -159°; C15-C16-B17-O18 179°; C16-B17-O18-H31 -1°; O10 on C11 equatorial; F14 on C13 axial; B17 on C16 equatorial, 16.63